**Enthalpies of homolysis of C=CC1CCCC1Cl (computed, gas phase, 298.15 K, from a machine-learned potential, ±0.5 kcal/mol)**

bond: radicals formed; enthalpy of homolysis (kcal/mol)
- C-H: C=C[C]1CCCC1Cl + [H] (hydrogen atom); 81.1
- C-Cl: C=CC1[CH]CCC1 + [Cl] (chlorine atom); 83.2
- C-H: C=CC1CCC[C]1Cl + [H] (hydrogen atom); 95.5
- C-H: C=CC1CC[CH]C1Cl + [H] (hydrogen atom); 96.0
- C-C: [CH]=C (vinyl radical) + ClC1[CH]CCC1; 96.1
- C-H: C=CC1C[CH]CC1Cl + [H] (hydrogen atom); 96.9
- C-H: C=CC1[CH]CCC1Cl + [H] (hydrogen atom); 97.3
- C-H: C=[C]C1CCCC1Cl + [H] (hydrogen atom); 108.0
- C-H: [CH]=CC1CCCC1Cl + [H] (hydrogen atom); 111.1